**Conformers (calculated, isolated molecules, atoms numbered as in the SMILES, hydrogens last, machine-learned potential, ±0.1 kcal/mol)**

**CN(C)C/C=N/Cc1ccccc1**

conformer	shape	energy above the lowest (kcal/mol)
1	C1-N2-C4-C5 70°; N2-C4-C5-N6 -125°; C5-N6-C7-C8 -116°; N6-C7-C8-C9 -62°	0.00
2	C1-N2-C4-C5 70°; N2-C4-C5-N6 -122°; C5-N6-C7-C8 -111°; N6-C7-C8-C9 98°	0.05
3	C1-N2-C4-C5 169°; N2-C4-C5-N6 130°; C5-N6-C7-C8 -121°; N6-C7-C8-C9 -52°	0.22
4	C1-N2-C4-C5 -71°; N2-C4-C5-N6 129°; C5-N6-C7-C8 -120°; N6-C7-C8-C9 -167°	0.46

**CN(C)C/C=N\Cc1ccccc1**

conformer	shape	energy above the lowest (kcal/mol)
1	C1-N2-C4-C5 169°; N2-C4-C5-N6 138°; C5-N6-C7-C8 -80°; N6-C7-C8-C9 -40°	0.00
2	C1-N2-C4-C5 -178°; N2-C4-C5-N6 59°; C5-N6-C7-C8 -111°; N6-C7-C8-C9 124°	0.48

**CN(C)C/N=C\CBr**

conformer	shape	energy above the lowest (kcal/mol)
1	C1-N2-C4-N5 63°; N2-C4-N5-C6 168°; N5-C6-C7-Br8 -94°	0.00
2	C1-N2-C4-N5 62°; N2-C4-N5-C6 175°; N5-C6-C7-Br8 -108°	0.09
3	C1-N2-C4-N5 175°; N2-C4-N5-C6 -71°; N5-C6-C7-Br8 -115°	0.62
4	C1-N2-C4-N5 176°; N2-C4-N5-C6 -63°; N5-C6-C7-Br8 118°	1.15
5	C1-N2-C4-N5 175°; N2-C4-N5-C6 -180°; N5-C6-C7-Br8 -107°	1.36